Calculated isomers (isolated molecules, 298.15 K, ±1.1 kJ/mol)

C13H28FN3:

| isomer | relative enthalpy (kJ/mol) |
| --- | --- |
| C[C@H]1NCCCC[C@](CN(C)C)(C(C)(C)F)N1 | 0.0 |
| C[C@H]1NCCCC[C@@](CN(C)C)(C(C)(C)F)N1 | 11.1 |

C14H18N2O4:

| isomer | relative enthalpy (kJ/mol) |
| --- | --- |
| COC(=O)[C@H]1C[C@H]2CC[C@H]2[C@@H]1[C@H](O)c1cncc(O)n1 | 0.0 |
| COC(=O)[C@H]1C[C@H]2CC[C@H]2[C@H]1[C@H](O)c1cncc(O)n1 | 8.6 |
| COC(=O)[C@H]1C[C@H]2CC[C@@H]2[C@H]1[C@H](O)c1cncc(O)n1 | 82.7 |
| COC(=O)[C@H]1C[C@H]2CC[C@@H]2[C@@H]1[C@@H](O)c1cncc(O)n1 | 83.5 |

C9H13F3O2:

| isomer | relative enthalpy (kJ/mol) |
| --- | --- |
| O=C(O)C[C@@H]1CC[C@@H](C(F)(F)F)CC1 | 0.0 |
| O=C(O)C[C@@H]1CC[C@H](C(F)(F)F)CC1 | 8.7 |